A relaxed molecule, calculated positions (Å). Atoms in the order of the SMILES, hydrogens last

C#CC(=O)/C(=C/C=C)C(N)=O

C1: at (-0.01, 3.48, -0.12)
C2: at (-0.36, 2.43, 0.36)
C3: at (-0.83, 1.21, 1.01)
O4: at (-1.63, 1.31, 1.92)
C5: at (-0.28, -0.08, 0.51)
C6: at (0.43, -0.05, -0.64)
C7: at (1.01, -1.15, -1.38)
C8: at (1.67, -0.91, -2.52)
C9: at (-0.53, -1.37, 1.25)
N10: at (-1.57, -1.37, 2.11)
O11: at (0.16, -2.35, 1.06)
H12: at (0.30, 4.41, -0.54)
H13: at (0.57, 0.92, -1.10)
H14: at (0.90, -2.15, -0.99)
H15: at (1.78, 0.10, -2.90)
H16: at (2.10, -1.71, -3.10)
H17: at (-2.01, -0.50, 2.38)
H18: at (-1.69, -2.20, 2.67)

Double bonds: C3=O4, C5=C6, C7=C8, C9=O11
Triple bond: C1#C2

Angles: C1–C2–C3 176°, C2–C3–O4 118°, C2–C3–C5 117°, O4–C3–C5 124°, C3–C5–C6 117°, C3–C5–C9 121°, C6–C5–C9 122°, C5–C6–C7 129°, C6–C7–C8 120°, C5–C9–N10 116°, C5–C9–O11 121°, N10–C9–O11 123°

C5=C6 Z: C9 and C7 on the same side